## Bond dissociation enthalpies, calculated (gas phase, 298.15 K, some bonds left out, machine-learned potential, ±2 kJ/mol)

### CS(=O)(=O)c1cc(O)on1

| bond | radicals formed | bond dissociation enthalpy (kJ/mol) |
| --- | --- | --- |
| C-S | methyl radical ([CH3]) + O=[S](=O)c1cc(O)on1 | 317 |
| C-S | C[S](=O)=O + Oc1c[c]no1 | 338 |
| C-O | CS(=O)(=O)c1c[c]on1 + hydroxyl radical ([OH]) | 500 |
| C-H | [CH2]S(=O)(=O)c1cc(O)on1 + hydrogen atom ([H]) | 440 |
| C-H | CS(=O)(=O)c1[c]c(O)on1 + hydrogen atom ([H]) | 522 |
| O-H | CS(=O)(=O)c1cc([O])on1 + hydrogen atom ([H]) | 337 |

### CS(=O)(=O)c1cc(S)on1

| bond | radicals formed | bond dissociation enthalpy (kJ/mol) |
| --- | --- | --- |
| C-S | methyl radical ([CH3]) + O=[S](=O)c1cc(S)on1 | 313 |
| C-S | CS(=O)(=O)c1c[c]on1 + sulfanyl radical ([SH]) | 393 |
| C-H | [CH2]S(=O)(=O)c1cc(S)on1 + hydrogen atom ([H]) | 440 |
| S-H | CS(=O)(=O)c1cc([S])on1 + hydrogen atom ([H]) | 335 |

### CSc1cc(-c2ccccc2)on1

| bond | radicals formed | bond dissociation enthalpy (kJ/mol) |
| --- | --- | --- |
| C-S | methyl radical ([CH3]) + [S]c1cc(-c2ccccc2)on1 | 303 |
| C-S | C[S] + [c]1cc(-c2ccccc2)on1 | 385 |
| C-C | CSc1c[c]on1 + phenyl radical ([c]1ccccc1) | 528 |
| C-H | [CH2]Sc1cc(-c2ccccc2)on1 + hydrogen atom ([H]) | 401 |
| C-H | CSc1[c]c(-c2ccccc2)on1 + hydrogen atom ([H]) | 508 |
| C-H | CSc1cc(-c2[c]cccc2)on1 + hydrogen atom ([H]) | 473 |
| C-H | CSc1cc(-c2c[c]ccc2)on1 + hydrogen atom ([H]) | 473 |
| C-H | CSc1cc(-c2cc[c]cc2)on1 + hydrogen atom ([H]) | 473 |

### CSc1cc(Br)no1

| bond | radicals formed | bond dissociation enthalpy (kJ/mol) |
| --- | --- | --- |
| C-S | methyl radical ([CH3]) + [S]c1cc(Br)no1 | 280 |
| C-S | C[S] + Brc1c[c]on1 | 388 |
| C-Br | CSc1c[c]no1 + bromine atom ([Br]) | 347 |
| C-H | [CH2]Sc1cc(Br)no1 + hydrogen atom ([H]) | 401 |
| C-H | CSc1[c]c(Br)no1 + hydrogen atom ([H]) | 515 |